Bond dissociation enthalpy by substituent (computed, isolated molecules, 298.15 K, from a machine-learned potential, ±2 kJ/mol)

substituent,molecule,product,bond dissociation enthalpy (kJ/mol)
vinyl,C=CCOC(=O)CS(C)=O,C=CCO[C]=O + [CH2]S(C)=O,383
H,COC(=O)CS(C)=O,CO[C]=O + [CH2]S(C)=O,383
dimethylphosphino,CP(C)COC(=O)CS(C)=O,CP(C)CO[C]=O + [CH2]S(C)=O,384
bromo,CS(=O)CC(=O)OCBr,[CH2]S(C)=O + O=[C]OCBr,386
fluoromethyl,CS(=O)CC(=O)OCCF,[CH2]S(C)=O + O=[C]OCCF,386
trifluoromethyl,CS(=O)CC(=O)OCC(F)(F)F,[CH2]S(C)=O + O=[C]OCC(F)(F)F,387
acetoxy,CC(=O)OCOC(=O)CS(C)=O,CC(=O)OCO[C]=O + [CH2]S(C)=O,390

substituent,molecule,product,bond dissociation enthalpy (kJ/mol)
methoxy,COCC(CN)C1CC1,COC[C](CN)C1CC1 + [H],401
H,CC(CN)C1CC1,C[C](CN)C1CC1 + [H],403
cyclopropyl,NCC(CC1CC1)C1CC1,NC[C](CC1CC1)C1CC1 + [H],403
cyanomethyl,N#CCCC(CN)C1CC1,N#CCC[C](CN)C1CC1 + [H],405
phenoxy,NCC(COc1ccccc1)C1CC1,NC[C](COc1ccccc1)C1CC1 + [H],406
amino,NCC(CN)C1CC1,NC[C](CN)C1CC1 + [H],406
4-aminophenyl,NCC(Cc1ccc(N)cc1)C1CC1,NC[C](Cc1ccc(N)cc1)C1CC1 + [H],407
propynyl,CC#CCC(CN)C1CC1,CC#CC[C](CN)C1CC1 + [H],408